Calculated proton affinities (isolated molecules, 298.15 K, ±2 kJ/mol)

**CC(=O)OCOCC1CC1**

ion formed: atom; proton affinity (kJ/mol)
- CC(=[OH+])OCOCC1CC1: O; 861.4
- CC(=O)OC[OH+]CC1CC1: O; 843.3

**CC(=O)OCOCC=O**

- CC(=[OH+])OCOCC=O: O; 866.9
- CC(=O)[OH+]COCC=O: O; 816.7
- CC(=O)OC[OH+]CC=O: O; 808.5